Electron affinities of radicals, calculated (isolated molecules, 298.15 K, from a machine-learned potential, ±1.9 kJ/mol):

{"radical": "[NH]Cc1cc(F)[nH]n1", "anion": "[NH-]Cc1cc(F)[nH]n1", "electron_affinity_kj_per_mol": 92}
{"radical": "[NH]Cc1cc(S)n[nH]1", "anion": "[NH-]Cc1cc(S)n[nH]1", "electron_affinity_kj_per_mol": 155}
{"radical": "[NH]c1cc(S)n[nH]1", "anion": "[NH-]c1cc(S)n[nH]1", "electron_affinity_kj_per_mol": 178}
{"radical": "[NH]c1cc(F)n[nH]1", "anion": "[NH-]c1cc(F)n[nH]1", "electron_affinity_kj_per_mol": 186}
{"radical": "[NH]c1cc(Br)n[nH]1", "anion": "[NH-]c1cc(Br)n[nH]1", "electron_affinity_kj_per_mol": 196}
{"radical": "Nc1cc([S])n[nH]1", "anion": "Nc1cc([S-])n[nH]1", "electron_affinity_kj_per_mol": 201}
{"radical": "NCc1cc([S])n[nH]1", "anion": "NCc1cc([S-])n[nH]1", "electron_affinity_kj_per_mol": 203}
{"radical": "NC1=CC(S)=N[N]1", "anion": "Nc1cc(S)n[n-]1", "electron_affinity_kj_per_mol": 225}
{"radical": "[NH]c1cc(C(=O)O)n[nH]1", "anion": "[NH-]c1cc(C(=O)O)n[nH]1", "electron_affinity_kj_per_mol": 226}
{"radical": "NC1=CC(F)=N[N]1", "anion": "Nc1cc(F)n[n-]1", "electron_affinity_kj_per_mol": 237}
{"radical": "NC1=CC(Br)=N[N]1", "anion": "Nc1cc(Br)n[n-]1", "electron_affinity_kj_per_mol": 255}
{"radical": "NCC1=CC(S)=N[N]1", "anion": "NCc1cc(S)n[n-]1", "electron_affinity_kj_per_mol": 278}
{"radical": "NCC1=N[N]C(F)=C1", "anion": "NCc1cc(F)[n-]n1", "electron_affinity_kj_per_mol": 299}
{"radical": "NC1=CC(C(=O)O)=N[N]1", "anion": "Nc1cc(C(=O)O)n[n-]1", "electron_affinity_kj_per_mol": 300}
{"radical": "Nc1cc(C([O])=O)n[nH]1", "anion": "Nc1cc(C(=O)[O-])n[nH]1", "electron_affinity_kj_per_mol": 325}
{"radical": "[O]C(=O)c1cc(C(=O)O)[nH]n1", "anion": "O=C([O-])c1cc(C(=O)O)[nH]n1", "electron_affinity_kj_per_mol": 360}
{"radical": "NCC1=CC([N+](=O)[O-])=N[N]1", "anion": "NCc1cc([N+](=O)[O-])n[n-]1", "electron_affinity_kj_per_mol": 389}
{"radical": "O=C(O)C1=CC(C(=O)O)=N[N]1", "anion": "O=C(O)c1cc(C(=O)O)[n-]n1", "electron_affinity_kj_per_mol": 437}
{"radical": "[O]C(=O)c1cc(C(=O)O)n[nH]1", "anion": "O=C(O)c1cc(C(=O)[O-])[nH]n1", "electron_affinity_kj_per_mol": 438}